Computed bond strengths (isolated molecules, 298.15 K, ±0.02 eV):

COC(=O)c1ccc2ccc([N+](=O)[O-])cc2n1:

bond: radicals formed | bond dissociation enthalpy (eV)
- C-N: COC(=O)c1ccc2cc[c]cc2n1 + O=[N+][O-] | 3.141
- C-O: methyl radical ([CH3]) + [O]C(=O)c1ccc2ccc([N+](=O)[O-])cc2n1 | 3.843
- C-C: CO[C]=O + O=[N+]([O-])c1ccc2cc[c]nc2c1 | 4.305
- C-H: [CH2]OC(=O)c1ccc2ccc([N+](=O)[O-])cc2n1 + hydrogen atom ([H]) | 4.306
- C-O: methoxy radical (C[O]) + O=[C]c1ccc2ccc([N+](=O)[O-])cc2n1 | 4.385
- C-H: COC(=O)c1c[c]c2ccc([N+](=O)[O-])cc2n1 + hydrogen atom ([H]) | 4.904
- C-H: COC(=O)c1ccc2[c]cc([N+](=O)[O-])cc2n1 + hydrogen atom ([H]) | 4.930
- C-H: COC(=O)c1[c]cc2ccc([N+](=O)[O-])cc2n1 + hydrogen atom ([H]) | 5.000
- C-H: COC(=O)c1ccc2c[c]c([N+](=O)[O-])cc2n1 + hydrogen atom ([H]) | 5.023
- C-H: COC(=O)c1ccc2ccc([N+](=O)[O-])[c]c2n1 + hydrogen atom ([H]) | 5.119

C=CCNC(=O)NCC(C)(C)C:

- C-N: allyl radical ([CH2]C=C) + CC(C)(C)CNC([NH])=O | 3.260
- C-H: C=C[CH]NC(=O)NCC(C)(C)C + hydrogen atom ([H]) | 3.422
- C-C: [CH2]NC(=O)NCC=C + tert-butyl radical (C[C](C)C) | 3.559
- C-C: C=CCNC(=O)NC[C](C)C + methyl radical ([CH3]) | 3.840
- C-N: C=CCNC([NH])=O + [CH2]C(C)(C)C | 3.983
- C-N: C=CCN[C]=O + CC(C)(C)C[NH] | 4.064
- C-C: vinyl radical ([CH]=C) + [CH2]NC(=O)NCC(C)(C)C | 4.070
- C-N: C=CC[NH] + CC(C)(C)CN[C]=O | 4.070
- C-H: C=CCNC(=O)N[CH]C(C)(C)C + hydrogen atom ([H]) | 4.113
- N-H: C=CC[N]C(=O)NCC(C)(C)C + hydrogen atom ([H]) | 4.396
- N-H: C=CCNC(=O)[N]CC(C)(C)C + hydrogen atom ([H]) | 4.403
- C-H: [CH2]C(C)(C)CNC(=O)NCC=C + hydrogen atom ([H]) | 4.435
- C-H: C=[C]CNC(=O)NCC(C)(C)C + hydrogen atom ([H]) | 4.743
- C-H: [CH]=CCNC(=O)NCC(C)(C)C + hydrogen atom ([H]) | 4.807

CN(C#N)c1cnsn1:

- C-N: methyl radical ([CH3]) + N#C[N]c1cnsn1 | 3.131
- C-N: C[N]C#N + [c]1cnsn1 | 4.052
- C-H: [CH2]N(C#N)c1cnsn1 + hydrogen atom ([H]) | 4.186
- C-N: C[N]c1cnsn1 + [C]#N | 4.343
- C-H: CN(C#N)c1[c]nsn1 + hydrogen atom ([H]) | 4.958

O=C(O)OCCO:

- C-C: [CH2]OC(=O)O + [CH2]O | 3.817
- C-O: [O]C(=O)O + [CH2]CO | 3.948
- C-H: O=C(O)OC[CH]O + hydrogen atom ([H]) | 3.965
- C-O: [CH2]COC(=O)O + hydroxyl radical ([OH]) | 4.150
- C-H: O=C(O)O[CH]CO + hydrogen atom ([H]) | 4.350
- C-O: O=[C]O + [O]CCO | 4.410
- O-H: [O]CCOC(=O)O + hydrogen atom ([H]) | 4.644
- O-H: [O]C(=O)OCCO + hydrogen atom ([H]) | 4.789
- C-O: O=[C]OCCO + hydroxyl radical ([OH]) | 4.857

CC(=N)OC(C)=O:

- C-O: CC(=N)[O] + acetyl radical (C[C]=O) | 3.668
- C-O: C[C]=N + CC([O])=O | 3.969
- C-C: CC(=N)O[C]=O + methyl radical ([CH3]) | 4.043
- C-C: methyl radical ([CH3]) + CC(=O)O[C]=N | 4.122
- C-H: [CH2]C(=N)OC(C)=O + hydrogen atom ([H]) | 4.137
- C-H: [CH2]C(=O)OC(C)=N + hydrogen atom ([H]) | 4.266
- N-H: CC(=[N])OC(C)=O + hydrogen atom ([H]) | 4.268

CCC1CCN(C(C)(C)C)C1:

- C-N: CCC1CC[N]C1 + tert-butyl radical (C[C](C)C) | 3.218
- C-C: CCC1CCN([C](C)C)C1 + methyl radical ([CH3]) | 3.461
- C-C: ethyl radical ([CH2]C) + CC(C)(C)N1C[CH]CC1 | 3.736
- C-H: CCC1C[CH]N(C(C)(C)C)C1 + hydrogen atom ([H]) | 3.861
- C-H: CCC1[CH]N(C(C)(C)C)CC1 + hydrogen atom ([H]) | 3.871
- C-C: methyl radical ([CH3]) + [CH2]C1CCN(C(C)(C)C)C1 | 3.880
- C-H: CC[C]1CCN(C(C)(C)C)C1 + hydrogen atom ([H]) | 4.150
- C-H: CCC1[CH]CN(C(C)(C)C)C1 + hydrogen atom ([H]) | 4.234
- C-H: C[CH]C1CCN(C(C)(C)C)C1 + hydrogen atom ([H]) | 4.285
- C-H: [CH2]CC1CCN(C(C)(C)C)C1 + hydrogen atom ([H]) | 4.378
- C-H: [CH2]C(C)(C)N1CCC(CC)C1 + hydrogen atom ([H]) | 4.422

CC(=O)NC=NC(=O)CB(O)O:

- C-C: CC(=O)NC=N[C]=O + [CH2]B(O)O | 3.577
- C-N: CC(=O)NC=[N] + O=[C]CB(O)O | 3.772
- C-C: methyl radical ([CH3]) + O=[C]NC=NC(=O)CB(O)O | 3.989
- C-H: CC(=O)NC=NC(=O)[CH]B(O)O + hydrogen atom ([H]) | 4.115
- C-N: acetyl radical (C[C]=O) + [NH]C=NC(=O)CB(O)O | 4.176
- C-H: [CH2]C(=O)NC=NC(=O)CB(O)O + hydrogen atom ([H]) | 4.246
- C-B: [CH2]C(=O)N=CNC(C)=O + O[B]O | 4.491
- C-H: CC(=O)N[C]=NC(=O)CB(O)O + hydrogen atom ([H]) | 4.543
- C-N: CC([NH])=O + [CH]=NC(=O)CB(O)O | 4.719
- N-H: CC(=O)[N]C=NC(=O)CB(O)O + hydrogen atom ([H]) | 4.836
- O-H: CC(=O)NC=NC(=O)CB([O])O + hydrogen atom ([H]) | 5.023
- B-O: CC(=O)NC=NC(=O)C[B]O + hydroxyl radical ([OH]) | 6.511